# Electron affinities of radicals (computed, gas phase, 298.15 K, ±0.5 kcal/mol)

radical: anion | electron affinity (kcal/mol)
- C1C[N]C2OCCC2C1: C1C[N-]C2OCCC2C1 | 24.3
- C1C[N]C2OCSC2C1: C1C[N-]C2OCSC2C1 | 31.8
- C1C[N]CCCOC1: C1C[N-]CCCOC1 | 17.7
- C1C[N]CCCSC1: C1C[N-]CCCSC1 | 22.1
- C1C[N]CCOC1: C1C[N-]CCOC1 | 21.6
- C1C[N]CNC1: C1C[N-]CNC1 | 22.5
- C1C[N]COC1: C1C[N-]COC1 | 27.8
- C1C[N]c2nonc2C1: C1C[N-]c2nonc2C1 | 48.4